## Calculated vibrations (gas phase, harmonic)

### FCc1cccnc1Br, C6H5BrFN

Harmonic vibrations (cm^-1): 87, 136, 158, 237, 261, 324, 440, 457, 511, 597, 700, 742, 808, 826, 964, 1001, 1050, 1059, 1075, 1098, 1142, 1214, 1274, 1281, 1298, 1393, 1451, 1484, 1503, 1610, 1632, 3062, 3112, 3190, 3210, 3223
Zero-point energy: 62.3 kcal/mol
Entropy at 298.15 K (vibrations below 60 cm^-1 counted as 60): 377.8 J/(mol K)
Rotational constants (GHz): 1.492, 0.941, 0.579

### C=CC[N@@]1C[C@@H]1CCl, C6H10ClN

Harmonic vibrations (cm^-1): 46, 88, 106, 132, 188, 337, 355, 402, 429, 482, 640, 763, 828, 878, 885, 930, 946, 958, 988, 1023, 1060, 1087, 1104, 1123, 1177, 1206, 1236, 1263, 1286, 1306, 1314, 1367, 1444, 1463, 1495, 1500, 1517, 1696, 2970, 3063, 3096, 3118, 3136, 3142, 3164, 3167, 3213, 3236
Zero-point energy: 94.9 kcal/mol
Entropy at 298.15 K (vibrations below 60 cm^-1 counted as 60): 393.0 J/(mol K)
Rotational constants (GHz): 3.406, 0.773, 0.677